Isomers of C5H4N2O3S (calculated, isolated molecules, 298.15 K, machine-learned potential, ±0.02 eV):

isomer                       enthalpy above the lowest of these (eV)
CS(=O)(=O)c1conc1C#N         0.000
CS(=O)(=O)c1cc(C#N)no1       0.104
C#Cc1noc(S(C)(=O)=O)n1       1.319
C#CCS(=O)(=O)c1ncon1         1.404
O=[N+]([O-])/C(=N\O)c1ccsc1  2.090